Reaction thermochemistry, computed (isolated molecules, 298.15 K, ±0.5 kcal/mol):

reaction,ΔH (kcal/mol),ΔG (kcal/mol)
CCC(Br)C(C)C + Cl (hydrogen chloride) → CCC(Cl)C(C)C + Br (hydrogen bromide),1.9,1.9
CCC(Br)C(C)C → CC=CC(C)C + Br (hydrogen bromide),17.3,6.0
CCC(Br)C(C)C → CCC=C(C)C + Br (hydrogen bromide),16.9,5.3
CCC(Br)C(C)C + C (methane) → CC(C)C (isobutane) + CCCBr,5.0,3.3
CCC(Br)C(F)(F)F + ClCl (chlorine) → FC(F)(F)C(Br)CCCl + Cl (hydrogen chloride),-28.3,-27.5
CCC(Br)C(F)(F)F + C (methane) → CC (ethane) + CC(Br)C(F)(F)F,2.8,1.9
CCC(Br)C(F)(F)F + Cl (hydrogen chloride) → CCC(Cl)C(F)(F)F + Br (hydrogen bromide),1.8,1.7
CCC(Br)C(F)(F)F + N (ammonia) → CCC(N)C(F)(F)F + Br (hydrogen bromide),0.0,0.5
CCC(Br)CC → CC=CCC + Br (hydrogen bromide),17.9,6.8
CCC(Br)CC + ClCl (chlorine) → CCC(Cl)(Br)CC + Cl (hydrogen chloride),-28.1,-27.2
CCC(Br)CC + Cl (hydrogen chloride) → CCC(Cl)CC + Br (hydrogen bromide),1.8,1.8
CCC(Br)CC + C (methane) → CCC (propane) + CCCBr,5.8,4.0
CCC(Br)CC(C)=O + ClCl (chlorine) → CCC(Br)C(Cl)C(C)=O + Cl (hydrogen chloride),-26.7,-25.6
CCC(Br)CC(C)=O + N (ammonia) → CCC(N)CC(C)=O + Br (hydrogen bromide),4.1,4.9
CCC(Br)CC(C)=O + C (methane) → CC=O (acetaldehyde) + CCC(Br)CC,9.1,7.3
CCC(Br)CC(C)=O + C#N (hydrogen cyanide) → CCC(Br)CC(C)(O)C#N,-10.7,1.8